# Calculated proton affinities (gas phase, 298.15 K, from a machine-learned potential, ±0.4 kcal/mol)

## CP(C)CCCCO

| ion formed | atom | proton affinity (kcal/mol) |
| --- | --- | --- |
| C[PH+](C)CCCCO | P | 235.8 |

## CP(C)CCCCl

| ion formed | atom | proton affinity (kcal/mol) |
| --- | --- | --- |
| C[PH+](C)CCCCl | P | 229.5 |